Computed conformers (isolated molecules, atoms numbered as in the SMILES, hydrogens last, from a machine-learned potential, ±0.004 eV)

**COC(=O)c1c[nH]nc1C(=O)O[C@@]1(C#N)C[C@@H](N)C[C@@H]1N**

conformer: shape | energy above the lowest (eV)
1: C1-O2-C3-O4 0°; O2-C3-C5-C6 19°; N8-C9-C10-O11 50°; C9-C10-O12-C13 -173°; C10-O12-C13-C14 178°; hydrogen bond N18-H···O11 2.24 Å; hydrogen bond N21-H···O4 2.19 Å | 0.000
2: C1-O2-C3-O4 -4°; O2-C3-C5-C6 158°; N8-C9-C10-O11 139°; C9-C10-O12-C13 174°; C10-O12-C13-C14 59° | 0.011
3: C1-O2-C3-O4 4°; O2-C3-C5-C6 -160°; N8-C9-C10-O11 -132°; C9-C10-O12-C13 -179°; C10-O12-C13-C14 -63° | 0.036
4: C1-O2-C3-O4 4°; O2-C3-C5-C6 -160°; N8-C9-C10-O11 -132°; C9-C10-O12-C13 -179°; C10-O12-C13-C14 -63° | 0.045
5: C1-O2-C3-O4 4°; O2-C3-C5-C6 -159°; N8-C9-C10-O11 -134°; C9-C10-O12-C13 -177°; C10-O12-C13-C14 -180°; hydrogen bond N18-H···O11 2.24 Å | 0.092

**COC(=O)c1c[nH]nc1C(=O)O[C@@]1(C#N)C[C@H](N)C[C@@H]1N**

1: C1-O2-C3-O4 1°; O2-C3-C5-C6 12°; N8-C9-C10-O11 58°; C9-C10-O12-C13 -173°; C10-O12-C13-C14 -62°; hydrogen bond N21-H···N18 2.28 Å | 0.000
2: C1-O2-C3-O4 -1°; O2-C3-C5-C6 -15°; N8-C9-C10-O11 -52°; C9-C10-O12-C13 174°; C10-O12-C13-C14 66° | 0.027
3: C1-O2-C3-O4 -4°; O2-C3-C5-C6 159°; N8-C9-C10-O11 130°; C9-C10-O12-C13 178°; C10-O12-C13-C14 62° | 0.056
4: C1-O2-C3-O4 0°; O2-C3-C5-C6 18°; N8-C9-C10-O11 48°; C9-C10-O12-C13 -172°; C10-O12-C13-C14 -179°; hydrogen bond N21-H···O4 2.23 Å | 0.074
5: C1-O2-C3-O4 0°; O2-C3-C5-C6 -24°; N8-C9-C10-O11 140°; C9-C10-O12-C13 177°; C10-O12-C13-C14 -62° | 0.095

**COC(=O)c1c[nH]nc1C(=O)O[C@@]1(C#N)C[C@H](N)C[C@H]1N**

1: C1-O2-C3-O4 1°; O2-C3-C5-C6 16°; N8-C9-C10-O11 46°; C9-C10-O12-C13 -178°; C10-O12-C13-C14 -61° | 0.000
2: C1-O2-C3-O4 0°; O2-C3-C5-C6 -25°; N8-C9-C10-O11 139°; C9-C10-O12-C13 178°; C10-O12-C13-C14 -59° | 0.013
3: C1-O2-C3-O4 -4°; O2-C3-C5-C6 159°; N8-C9-C10-O11 130°; C9-C10-O12-C13 175°; C10-O12-C13-C14 60° | 0.062
4: C1-O2-C3-O4 1°; O2-C3-C5-C6 175°; N8-C9-C10-O11 -77°; C9-C10-O12-C13 177°; C10-O12-C13-C14 -66° | 0.076
5: C1-O2-C3-O4 -1°; O2-C3-C5-C6 -14°; N8-C9-C10-O11 -43°; C9-C10-O12-C13 174°; C10-O12-C13-C14 -58° | 0.120